**Geometry, calculated (isolated molecules, Å, at the energy minimum)**

N=C(Cc1cccs1)OCC(=O)O, C8H9NO3S

22
C8H9NO3S
O 0.9088 1.5577 -1.1757
C -2.2960 -1.5588 2.5987
H 4.2457 -0.7404 -2.5010
H 2.0828 2.0383 -2.7336
N 0.1052 -0.5754 -1.1061
C 1.6961 1.1360 -2.2653
C 0.1653 0.5813 -0.6023
H 1.1149 0.5657 -2.9861
H -2.2849 -2.3467 3.3352
H -4.4055 -1.6039 1.9741
S -3.0866 0.0907 0.8213
C -1.4339 0.1615 1.2902
H -0.1771 -0.9081 2.6723
H -0.4977 -1.1687 -0.5440
H -0.9735 2.0597 0.3974
C 2.8637 0.2968 -1.7985
C -3.4130 -1.1933 1.9039
C -1.1600 -0.7812 2.2432
O 3.2127 0.1495 -0.6619
H 0.3183 1.3626 1.3449
C -0.4851 1.1177 0.6485
O 3.4997 -0.2410 -2.8554

Rotational constants (GHz): 1.993, 0.306, 0.291

COC(=O)CNS(C)(=O)=O, C4H9NO4S

19
C4H9NO4S
H 3.0990 0.0316 1.1038
H -1.1232 0.2485 1.3578
H -0.8732 2.4481 -2.2156
S -2.0373 0.7537 -1.1429
H -1.2827 -1.3345 -1.1262
O 1.2612 -0.6586 1.7838
O -2.5631 1.5732 -0.0994
C -0.8682 -0.6515 0.8014
H 0.0797 1.7600 -0.8759
H -0.0572 0.8678 -2.4182
O 1.1808 -0.8694 -0.4525
N -1.5981 -0.6592 -0.4438
O -2.8094 0.3947 -2.2847
H -1.1735 -1.4986 1.4161
H 2.9655 -1.7278 1.2692
C -0.5611 1.5310 -1.7223
C 2.6899 -0.7730 1.7080
C 0.6315 -0.7335 0.6110
H 3.0395 -0.7026 2.7304

Rotational constants (GHz): 2.838, 0.600, 0.579

C[C@H]1CC[C@@H]2CCCS[C@H]21, C9H16S

26
C9H16S
H 2.2717 0.9069 0.3474
C -0.5971 1.7545 0.1913
C -0.5979 -1.7979 -1.9549
C -0.2248 0.4663 -0.5659
H 0.7396 -3.3449 -1.3286
H 1.0847 2.8388 1.1230
H -2.0377 0.8442 1.5325
H -2.1202 2.6046 1.4555
H -2.7694 1.6308 0.1347
H 1.9313 0.3573 1.9855
H 0.4655 0.7273 -1.3762
C 1.4686 0.6801 1.0534
H 0.1179 1.8927 2.2378
C 1.2261 -1.5742 -0.1995
H 1.7968 -2.1310 0.5464
S -1.5991 -0.4295 -1.3182
C 0.5473 1.8986 1.2348
H -0.1523 -0.7238 1.2039
H 0.0595 -1.4147 -2.7385
C 0.5528 -0.3742 0.4411
H -1.3030 -2.4857 -2.4192
H -0.5899 2.5940 -0.5044
C -1.9630 1.7024 0.8638
C 0.2156 -2.5004 -0.8750
H -0.4672 -2.9057 -0.1253
H 1.9443 -1.2165 -0.9454

Rotational constants (GHz): 1.735, 1.050, 0.722

C#C[C@H](C=C)S/C=C/OC(C)=O, C9H10O2S

22
C9H10O2S
C 1.5200 0.8499 -2.6672
C 0.0064 1.3429 0.0358
C 2.2989 -0.1662 -2.3031
O -2.3241 -0.7195 2.5343
C 0.0194 0.8232 -2.6680
H 1.8768 -1.1157 -2.0048
C -1.0428 -1.5723 -2.2120
H -0.2093 -0.0224 4.6676
C -1.1919 -0.4819 2.8444
H 0.3955 -1.4614 3.8624
H 3.3740 -0.0647 -2.3065
H -0.3527 1.2270 -3.6121
S -0.6338 2.0343 -1.4387
O -0.3288 0.2385 2.0649
H -1.8690 0.5520 0.6912
H 1.0581 1.4530 0.2631
H -1.1813 -1.5145 4.6942
C -0.5603 -0.4919 -2.4418
H -1.4813 -2.5205 -2.0225
H 1.9509 1.7998 -2.9581
C -0.5068 -0.9049 4.1048
C -0.8178 0.7154 0.8720

Rotational constants (GHz): 1.372, 0.395, 0.386

C#C[C@H](C=C)S/C=C\OC(C)=O, C9H10O2S

22
C9H10O2S
C 1.8059 2.5843 -2.2983
C 0.0841 0.5594 -2.4413
O 0.3262 -1.4169 1.7615
C 1.0333 1.6630 -2.3787
H -0.1095 0.5286 2.3977
O -0.0157 -1.1261 3.9748
C -1.7784 2.2426 -2.3092
H -1.0810 3.0617 -2.2016
C 0.0739 0.3668 0.2754
H -2.8339 2.4701 -2.3097
C 0.0726 -0.0804 1.5281
C -1.3559 0.9884 -2.4482
H 1.5763 -3.4801 2.7524
S 0.3878 -0.6580 -1.1028
H 0.2859 -0.0333 -3.3362
H 2.5012 3.3847 -2.2411
C 0.2575 -1.8436 3.0535
H -2.0630 0.1751 -2.5518
H 0.4934 -3.6356 4.1586
C 0.5711 -3.3045 3.1298
H -0.1122 1.4140 0.0876
H -0.1196 -3.8602 2.4996

Rotational constants (GHz): 1.825, 0.336, 0.334

CC(=O)Oc1cccc(C(=O)OCC#N)c1, C11H9NO4

25
C11H9NO4
O -0.5843 -3.8068 -0.5491
C -0.9003 1.0404 -1.1136
H 1.0656 -5.7088 -0.0466
C -0.6315 4.1504 1.6408
H -1.5305 0.0877 -2.9271
N -1.9189 6.2144 0.6753
O 1.2140 -2.4524 -0.3230
H 0.4113 4.4140 1.8056
H 1.1055 -0.3910 1.2268
C 1.5683 -4.7494 -0.0188
C -0.1539 0.8995 0.0540
C 0.5277 -0.2871 0.3205
C -1.3573 5.2941 1.0895
H 2.3800 -4.7250 -0.7425
H -1.4257 1.9621 -1.3097
O -0.7354 3.0900 0.6940
H -1.0648 3.8549 2.5945
H -0.3162 -2.0185 -2.4673
C -0.9549 -0.0127 -2.0187
C 0.5840 -3.6656 -0.3295
H 1.9986 -4.5782 0.9656
O 0.5800 1.9219 2.0850
C -0.2744 -1.1977 -1.7684
C -0.0448 1.9840 1.0571
C 0.4579 -1.3202 -0.5941

Rotational constants (GHz): 1.686, 0.204, 0.188